Computed conformers (isolated molecules, atoms numbered as in the SMILES, hydrogens last, machine-learned potential, ±0.1 kcal/mol)

c1nc2c(o1)[C@@H]1CCCCC[C@@H]1CCS2:

conformer: shape, relative energy (kcal/mol)
- 1: differs in other angles, 0.00
- 2: differs in other angles, 0.11
- 3: differs in other angles, 1.33
- 4: differs in other angles, 2.44
- 5: differs in other angles, 3.74

c1nc2c(o1)[C@@H]1CCCCC[C@H]1CCS2:

- 1: differs in other angles, 0.00
- 2: differs in other angles, 2.50
- 3: differs in other angles, 3.34
- 4: differs in other angles, 3.97
- 5: differs in other angles, 4.92